## Reaction energies (calculated, gas phase, 298.15 K, ±0.6 kcal/mol)

reaction: type; ΔH (kcal/mol)
C=CC(C)COC(C)=O + methane (C) → C=CCCOC(C)=O + ethane (CC): exchange of groups with methane; 4.3
C=CC(C)COC(C)=O + water (O) → C=CC(C)CO + acetic acid (CC(=O)O): hydrolysis of the C(=O)-O bond; 3.2